Calculated bonds broken and formed (gas phase, 298.15 K, bond dissociation enthalpies in kcal/mol, from a machine-learned potential, ±0.5 kcal/mol):

OCN=CCC(F)(F)F + hydrogen chloride (Cl) → OCCl + N=CCC(F)(F)F
Broken: C-N in OCN=CCC(F)(F)F 76.6, Cl-H in hydrogen chloride (Cl) 103.0
Formed: C-Cl in OCCl 83.2, N-H in N=CCC(F)(F)F 89.7
ΔH = 179.6 - 172.9 = 6.7 kcal/mol

CC(=O)N(S)C(=O)O + chlorine (ClCl) → hydrogen chloride (Cl) + O=C(O)N(S)C(=O)CCl
Broken: H-C in CC(=O)N(S)C(=O)O 98.1, Cl-Cl in chlorine (ClCl) 57.8
Formed: H-Cl in hydrogen chloride (Cl) 103.0, C-Cl in O=C(O)N(S)C(=O)CCl 75.3
ΔH = 155.9 - 178.3 = -22.4 kcal/mol

C#Cc1ccc2ccc(C(C)(C)C)nc2c1 + hydrogen chloride (Cl) → C#Cc1cc2nc(C(C)(C)C)ccc2cc1Cl + hydrogen ([H][H])
Broken: C-H in C#Cc1ccc2ccc(C(C)(C)C)nc2c1 114.3, Cl-H in hydrogen chloride (Cl) 103.0
Formed: C-Cl in C#Cc1cc2nc(C(C)(C)C)ccc2cc1Cl 97.0, H-H in hydrogen ([H][H]) 104.1
ΔH = 217.3 - 201.1 = 16.2 kcal/mol

CC(C)(C)C1C=CC1 + bromine (BrBr) → BrC1C=CC1 + CC(C)(C)Br
Broken: C-C in CC(C)(C)C1C=CC1 77.9, Br-Br in bromine (BrBr) 46.0
Formed: C-Br in BrC1C=CC1 62.7, C-Br in CC(C)(C)Br 71.1
ΔH = 123.9 - 133.8 = -9.9 kcal/mol

C#CCC(N)COC + methane (C) → CCC(N)COC + acetylene (C#C)
Broken: C-C in C#CCC(N)COC 126.0, C-H in methane (C) 104.7
Formed: C-C in CCC(N)COC 89.8, C-H in acetylene (C#C) 133.2
ΔH = 230.7 - 223.0 = 7.7 kcal/mol

O=C(NCS)OCCO + chlorine (ClCl) → O=C(NCS)OCCl + OCCl
Broken: C-C in O=C(NCS)OCCO 87.9, Cl-Cl in chlorine (ClCl) 57.8
Formed: C-Cl in O=C(NCS)OCCl 82.9, C-Cl in OCCl 83.2
ΔH = 145.7 - 166.1 = -20.4 kcal/mol